Calculated positions (Å) and forces (eV/Å, ±0.009), a distorted molecule. Atoms in the order of the SMILES, hydrogens last

**C=CCCOC(=O)OCC=O**

Energy above the relaxed shape: 6.49 eV

atom,x (Å),y (Å),z (Å),Fx (eV/Å),Fy (eV/Å),Fz (eV/Å)
C1,3.23,1.46,2.39,-4.31,-5.70,-1.80
C2,2.09,1.53,1.68,-1.92,2.91,-2.61
C3,1.29,0.41,1.04,-2.88,0.78,-1.82
C4,-0.33,0.43,1.45,5.10,7.47,4.93
O5,-1.01,-0.52,0.95,-4.94,-5.88,-3.84
C6,-1.56,-0.37,-0.42,0.72,-10.52,8.01
O7,-1.32,0.54,-0.95,1.71,11.93,-7.27
O8,-2.05,-1.51,-0.94,0.31,0.78,7.01
C9,-2.52,-1.36,-2.16,6.78,-10.87,-1.27
C10,-1.20,-1.74,-3.04,-6.64,4.52,-2.14
O11,-0.12,-1.72,-2.67,4.55,-1.07,1.57
H12,3.63,2.23,2.81,2.66,4.30,2.25
H13,3.32,0.42,2.77,1.03,0.72,-0.13
H14,1.61,2.63,1.27,1.63,-2.96,1.42
H15,1.13,0.64,-0.18,1.14,-1.04,3.14
H16,1.54,-0.62,1.32,0.67,0.24,-0.55
H17,-0.31,0.39,2.76,-0.47,-0.04,-3.74
H18,-0.66,1.55,1.17,0.19,-2.35,0.62
H19,-2.94,-0.56,-2.37,-4.35,7.20,-2.51
H20,-2.84,-2.39,-2.36,-2.09,0.82,-0.20
H21,-1.62,-1.55,-4.05,1.09,-1.24,-1.07